Calculated electron affinities of radicals (isolated molecules, 298.15 K, from a machine-learned potential, ±3 kJ/mol):

radical	anion	electron affinity (kJ/mol)
CC(C)C1CCC(F)(Cl)C(F)C1([NH])O	CC(C)C1CCC(F)(Cl)C(F)C1([NH-])O	203
CC(C)C1CCC(F)(Cl)C(F)C1(N)[O]	CC(C)C1CCC(F)(Cl)C(F)C1(N)[O-]	283
CCC[C](OC(C)=O)C(=O)NCC(N)=O	CCC[C-](OC(C)=O)C(=O)NCC(N)=O	204
[CH2]C(=O)OC(CCC)C(=O)NCC(N)=O	[CH2-]C(=O)OC(CCC)C(=O)NCC(N)=O	275
CCCC(OC(C)=O)C(=O)[N]CC(N)=O	CCCC(OC(C)=O)C(=O)[N-]CC(N)=O	336
CCCC(OC(C)=O)C(=O)N[CH]C(N)=O	CCCC(OC(C)=O)C(=O)N[CH-]C(N)=O	169
CCCC(OC(C)=O)C(=O)NCC([NH])=O	CCCC(OC(C)=O)C(=O)NCC([NH-])=O	346